Isomers (computed, isolated molecules, 298.15 K)

C17H18 (±3 kJ/mol)

isomer,relative enthalpy (kJ/mol)
Cc1ccc([C@H]2CC[C@@H]2c2ccccc2)cc1,0
c1ccc(C[C@H]2CC[C@@H]2c2ccccc2)cc1,6
Cc1ccc([C@H]2C[C@H]2Cc2ccccc2)cc1,12

C8H10O3 (±2 kJ/mol)

isomer,relative enthalpy (kJ/mol)
COc1ccc(OC)c(O)c1,60
COc1cc(O)ccc1CO,28
OCc1ccc(O)cc1CO,0

C12H11FN2O2 (±1.1 kJ/mol)

isomer,relative enthalpy (kJ/mol)
O[C@H](F)Cc1ncc(/C=C\c2ccncc2)o1,15
O[C@H](F)Cc1ncc(/C=C/c2ccncc2)o1,0

C9H15N4OP (±3 kJ/mol)

isomer,relative enthalpy (kJ/mol)
CC(=O)N[C@H](N)C[P@@](C)c1ccncn1,0
C[C@H](Oc1nnc2c(n1)NCC2)P(C)C,134

C12H15N9O (±1.3 kJ/mol)

isomer,relative enthalpy (kJ/mol)
CN(C/C(=C\c1cncnn1)C(N)=O)c1nnccc1NN,6
CN(C/C(=C/c1cncnn1)C(N)=O)c1nnccc1NN,0

C9H16BrNO2 (±1 kJ/mol)

isomer,relative enthalpy (kJ/mol)
CN(C)[C@H]1[C@@H](Br)[C@@H](C=O)[C@H]1CCO,26
CN(C)[C@H]1[C@H](Br)[C@H](C=O)[C@@H]1CCO,5
CN(C)[C@H]1[C@H](Br)[C@@H](C=O)[C@H]1CCO,0
CN(C)[C@H]1[C@@H](Br)[C@H](C=O)[C@@H]1CCO,9

C14H22N2O (±3 kJ/mol)

isomer,relative enthalpy (kJ/mol)
COc1cc2c(cc1CN)CCN[C@H]2C(C)C,0
C[C@H](OCCN1CCCNC1)c1ccccc1,58
C=C[C@H]1C[C@](Cc2ncc[nH]2)(C(C)(C)C)CO1,38

C11H20N2O (±1 kJ/mol)

isomer,relative enthalpy (kJ/mol)
C1CC[C@H]2[C@@H](C1)CNC[C@@H]1NCO[C@H]21,24
C1CC[C@H]2[C@H](C1)CNC[C@H]1NCO[C@@H]21,0
C1CC[C@H]2[C@@H](C1)CNC[C@H]1NCO[C@@H]21,15
C1CC[C@H]2[C@@H](C1)CNC[C@H]1NCO[C@H]21,15